Reaction enthalpies from bond strengths (computed, gas phase, 298.15 K, bond dissociation enthalpies in kJ/mol, ±2 kJ/mol):

CS(=O)(=O)CN=CCN + C → CC=NCS(C)(=O)=O + CN: ΔH 17 kJ/mol
  broken: C-C in CS(=O)(=O)CN=CCN 361, C-H in C 438
  formed: C-C in CC=NCS(C)(=O)=O 394, C-H in CN 388

Cc1cc(F)no1 + F → CF + Fc1ccon1: ΔH 85 kJ/mol
  broken: C-C in Cc1cc(F)no1 474, F-H in F 570
  formed: C-F in CF 461, C-H in Fc1ccon1 498